## Bonds broken and formed (computed, isolated molecules, 298.15 K, bond dissociation enthalpies in kJ/mol, ±2 kJ/mol)

[N-]=[N+]=NC(=O)CC=CCC(F)(F)F + N -> NCC=CCC(F)(F)F + [N-]=[N+]=NC=O: ΔH 67.4 kJ/mol
  broken: C-C in [N-]=[N+]=NC(=O)CC=CCC(F)(F)F 314.2, N-H in N 448.6
  formed: C-N in NCC=CCC(F)(F)F 298.1, C-H in [N-]=[N+]=NC=O 397.3

[N-]=[N+]=NC(=O)CC=CCCN + C -> CN=[N+]=[N-] + NCCC=CCC=O: ΔH 96.1 kJ/mol
  broken: N-C in [N-]=[N+]=NC(=O)CC=CCCN 329.7, C-H in C 438.0
  formed: N-C in CN=[N+]=[N-] 296.9, C-H in NCCC=CCC=O 374.7